# Effects of one substituent (calculated, isolated molecules, 298.15 K, machine-learned potential, ±0.02 eV)

## Bond dissociation enthalpy

{"substituent": "hydroxy", "molecule": "CC(C)(C)C(CO)CO", "product": "[CH2]C(CO)C(C)(C)C + [OH]", "bond_dissociation_enthalpy_ev": 4.101}
{"substituent": "H", "molecule": "CC(CO)C(C)(C)C", "product": "[CH2]C(C)C(C)(C)C + [OH]", "bond_dissociation_enthalpy_ev": 4.035}
{"substituent": "trifluoromethyl", "molecule": "CC(C)(C)C(CO)CC(F)(F)F", "product": "[CH2]C(CC(F)(F)F)C(C)(C)C + [OH]", "bond_dissociation_enthalpy_ev": 4.028}
{"substituent": "4-fluorophenyl", "molecule": "CC(C)(C)C(CO)Cc1ccc(F)cc1", "product": "[CH2]C(Cc1ccc(F)cc1)C(C)(C)C + [OH]", "bond_dissociation_enthalpy_ev": 4.072}
{"substituent": "chloromethyl", "molecule": "CC(C)(C)C(CO)CCCl", "product": "[CH2]C(CCCl)C(C)(C)C + [OH]", "bond_dissociation_enthalpy_ev": 4.008}
{"substituent": "aminomethyl", "molecule": "CC(C)(C)C(CO)CCN", "product": "[CH2]C(CCN)C(C)(C)C + [OH]", "bond_dissociation_enthalpy_ev": 4.020}
{"substituent": "isopropyl", "molecule": "CC(C)CC(CO)C(C)(C)C", "product": "[CH2]C(CC(C)C)C(C)(C)C + [OH]", "bond_dissociation_enthalpy_ev": 3.974}

{"substituent": "methylsulfonyl", "molecule": "CS(=O)(=O)c1cc(=O)c2ccccc2o1", "product": "CS(=O)(=O)c1cc(=O)c2ccc[c]c2o1 + [H]", "bond_dissociation_enthalpy_ev": 5.010}
{"substituent": "2-hydroxyethyl", "molecule": "O=c1cc(CCO)oc2ccccc12", "product": "O=c1cc(CCO)oc2[c]cccc12 + [H]", "bond_dissociation_enthalpy_ev": 4.994}
{"substituent": "ethyl", "molecule": "CCc1cc(=O)c2ccccc2o1", "product": "CCc1cc(=O)c2ccc[c]c2o1 + [H]", "bond_dissociation_enthalpy_ev": 4.989}
{"substituent": "allyl", "molecule": "C=CCc1cc(=O)c2ccccc2o1", "product": "C=CCc1cc(=O)c2ccc[c]c2o1 + [H]", "bond_dissociation_enthalpy_ev": 4.991}
{"substituent": "fluoromethyl", "molecule": "O=c1cc(CF)oc2ccccc12", "product": "O=c1cc(CF)oc2[c]cccc12 + [H]", "bond_dissociation_enthalpy_ev": 4.994}
{"substituent": "4-pyridyl", "molecule": "O=c1cc(-c2ccncc2)oc2ccccc12", "product": "O=c1cc(-c2ccncc2)oc2[c]cccc12 + [H]", "bond_dissociation_enthalpy_ev": 4.993}
{"substituent": "fluoro", "molecule": "O=c1cc(F)oc2ccccc12", "product": "O=c1cc(F)oc2[c]cccc12 + [H]", "bond_dissociation_enthalpy_ev": 5.009}
{"substituent": "bromo", "molecule": "O=c1cc(Br)oc2ccccc12", "product": "O=c1cc(Br)oc2[c]cccc12 + [H]", "bond_dissociation_enthalpy_ev": 5.009}
{"substituent": "vinyl", "molecule": "C=Cc1cc(=O)c2ccccc2o1", "product": "C=Cc1cc(=O)c2ccc[c]c2o1 + [H]", "bond_dissociation_enthalpy_ev": 4.991}
{"substituent": "mercapto", "molecule": "O=c1cc(S)oc2ccccc12", "product": "O=c1cc(S)oc2[c]cccc12 + [H]", "bond_dissociation_enthalpy_ev": 4.994}
{"substituent": "2-oxopropyl", "molecule": "CC(=O)Cc1cc(=O)c2ccccc2o1", "product": "CC(=O)Cc1cc(=O)c2ccc[c]c2o1 + [H]", "bond_dissociation_enthalpy_ev": 5.002}
{"substituent": "4-fluorophenyl", "molecule": "O=c1cc(-c2ccc(F)cc2)oc2ccccc12", "product": "O=c1cc(-c2ccc(F)cc2)oc2[c]cccc12 + [H]", "bond_dissociation_enthalpy_ev": 4.988}
{"substituent": "hydroxy", "molecule": "O=c1cc(O)oc2ccccc12", "product": "O=c1cc(O)oc2[c]cccc12 + [H]", "bond_dissociation_enthalpy_ev": 4.989}
{"substituent": "acetamido", "molecule": "CC(=O)Nc1cc(=O)c2ccccc2o1", "product": "CC(=O)Nc1cc(=O)c2ccc[c]c2o1 + [H]", "bond_dissociation_enthalpy_ev": 4.985}
{"substituent": "acetyl", "molecule": "CC(=O)c1cc(=O)c2ccccc2o1", "product": "CC(=O)c1cc(=O)c2ccc[c]c2o1 + [H]", "bond_dissociation_enthalpy_ev": 4.995}
{"substituent": "propargyl", "molecule": "C#CCc1cc(=O)c2ccccc2o1", "product": "C#CCc1cc(=O)c2ccc[c]c2o1 + [H]", "bond_dissociation_enthalpy_ev": 4.993}
{"substituent": "4-methylphenyl", "molecule": "Cc1ccc(-c2cc(=O)c3ccccc3o2)cc1", "product": "Cc1ccc(-c2cc(=O)c3ccc[c]c3o2)cc1 + [H]", "bond_dissociation_enthalpy_ev": 4.988}
{"substituent": "difluoromethyl", "molecule": "O=c1cc(C(F)F)oc2ccccc12", "product": "O=c1cc(C(F)F)oc2[c]cccc12 + [H]", "bond_dissociation_enthalpy_ev": 5.005}
{"substituent": "carboxymethyl", "molecule": "O=C(O)Cc1cc(=O)c2ccccc2o1", "product": "O=C(O)Cc1cc(=O)c2ccc[c]c2o1 + [H]", "bond_dissociation_enthalpy_ev": 4.997}
{"substituent": "2-furyl", "molecule": "O=c1cc(-c2ccco2)oc2ccccc12", "product": "O=c1cc(-c2ccco2)oc2[c]cccc12 + [H]", "bond_dissociation_enthalpy_ev": 4.990}

## Deprotonation enthalpy

{"substituent": "acetyl", "molecule": "CC(=O)COCC(=O)O", "product": "CC(=O)CO[CH-]C(=O)O", "deprotonation_enthalpy_ev": 15.575}
{"substituent": "aminomethyl", "molecule": "NCCOCC(=O)O", "product": "NCCO[CH-]C(=O)O", "deprotonation_enthalpy_ev": 15.865}
{"substituent": "hydroxy", "molecule": "O=C(O)COCO", "product": "O=C(O)[CH-]OCO", "deprotonation_enthalpy_ev": 15.479}
{"substituent": "vinyl", "molecule": "C=CCOCC(=O)O", "product": "C=CCO[CH-]C(=O)O", "deprotonation_enthalpy_ev": 15.886}
{"substituent": "cyano", "molecule": "N#CCOCC(=O)O", "product": "N#CCO[CH-]C(=O)O", "deprotonation_enthalpy_ev": 15.474}
{"substituent": "nitro", "molecule": "O=C(O)COC[N+](=O)[O-]", "product": "O=C(O)[CH-]OC[N+](=O)[O-]", "deprotonation_enthalpy_ev": 15.399}
{"substituent": "cyclopropyl", "molecule": "O=C(O)COCC1CC1", "product": "O=C(O)[CH-]OCC1CC1", "deprotonation_enthalpy_ev": 15.932}
{"substituent": "isopropyl", "molecule": "CC(C)COCC(=O)O", "product": "CC(C)CO[CH-]C(=O)O", "deprotonation_enthalpy_ev": 15.945}
{"substituent": "methylthio", "molecule": "CSCOCC(=O)O", "product": "CSCO[CH-]C(=O)O", "deprotonation_enthalpy_ev": 15.834}
{"substituent": "ethyl", "molecule": "CCCOCC(=O)O", "product": "CCCO[CH-]C(=O)O", "deprotonation_enthalpy_ev": 15.960}
{"substituent": "formyl", "molecule": "O=CCOCC(=O)O", "product": "O=CCO[CH-]C(=O)O", "deprotonation_enthalpy_ev": 15.567}
{"substituent": "benzyl", "molecule": "O=C(O)COCCc1ccccc1", "product": "O=C(O)[CH-]OCCc1ccccc1", "deprotonation_enthalpy_ev": 15.908}
{"substituent": "propargyl", "molecule": "C#CCCOCC(=O)O", "product": "C#CCCO[CH-]C(=O)O", "deprotonation_enthalpy_ev": 15.768}
{"substituent": "mercapto", "molecule": "O=C(O)COCS", "product": "O=C(O)[CH-]OCS", "deprotonation_enthalpy_ev": 15.670}
{"substituent": "dimethylamino", "molecule": "CN(C)COCC(=O)O", "product": "CN(C)CO[CH-]C(=O)O", "deprotonation_enthalpy_ev": 15.941}
{"substituent": "tert-butyl", "molecule": "CC(C)(C)COCC(=O)O", "product": "CC(C)(C)CO[CH-]C(=O)O", "deprotonation_enthalpy_ev": 15.912}
{"substituent": "chloro", "molecule": "O=C(O)COCCl", "product": "O=C(O)[CH-]OCCl", "deprotonation_enthalpy_ev": 15.602}
{"substituent": "hydroxymethyl", "molecule": "O=C(O)COCCO", "product": "O=C(O)[CH-]OCCO", "deprotonation_enthalpy_ev": 15.763}
{"substituent": "methoxycarbonyl", "molecule": "COC(=O)COCC(=O)O", "product": "COC(=O)CO[CH-]C(=O)O", "deprotonation_enthalpy_ev": 15.807}
{"substituent": "fluoro", "molecule": "O=C(O)COCF", "product": "O=C(O)[CH-]OCF", "deprotonation_enthalpy_ev": 15.724}